**Conformers (calculated, gas phase, atoms numbered as in the SMILES, hydrogens last, ±0.1 kcal/mol)**

**C=CCC(=O)CC(=O)c1ccc(C)cc1**

conformer	shape	relative energy (kcal/mol)
1	C1-C2-C3-C4 113°; C2-C3-C4-O5 74°; C3-C4-C6-C7 54°; C4-C6-C7-O8 -99°; C6-C7-C9-C10 -6°	0.00
2	C1-C2-C3-C4 -112°; C2-C3-C4-O5 -99°; C3-C4-C6-C7 74°; C4-C6-C7-O8 -93°; C6-C7-C9-C10 -11°	0.08
3	C1-C2-C3-C4 112°; C2-C3-C4-O5 98°; C3-C4-C6-C7 -75°; C4-C6-C7-O8 92°; C6-C7-C9-C10 10°	0.09
4	C1-C2-C3-C4 126°; C2-C3-C4-O5 18°; C3-C4-C6-C7 73°; C4-C6-C7-O8 -96°; C6-C7-C9-C10 173°	0.37
5	C1-C2-C3-C4 130°; C2-C3-C4-O5 18°; C3-C4-C6-C7 77°; C4-C6-C7-O8 -93°; C6-C7-C9-C10 172°	0.39

**N#CCN(C=O)CB(O)O**

conformer	shape	relative energy (kcal/mol)
1	C2-C3-N4-C5 107°; C3-N4-C5-O6 -179°; C3-N4-C7-B8 -117°; N4-C7-B8-O9 126°; C7-B8-O9-H16 177°; hydrogen bond O10-H···O6 1.85 Å	0.00
2	C2-C3-N4-C5 -114°; C3-N4-C5-O6 178°; C3-N4-C7-B8 -113°; N4-C7-B8-O9 132°; C7-B8-O9-H16 177°; hydrogen bond O10-H···O6 1.86 Å	0.54
3	C2-C3-N4-C5 -99°; C3-N4-C5-O6 -9°; C3-N4-C7-B8 75°; N4-C7-B8-O9 -162°; C7-B8-O9-H16 -177°	2.46
4	C2-C3-N4-C5 -101°; C3-N4-C5-O6 173°; C3-N4-C7-B8 74°; N4-C7-B8-O9 -158°; C7-B8-O9-H16 2°	5.31
5	C2-C3-N4-C5 -113°; C3-N4-C5-O6 177°; C3-N4-C7-B8 -93°; N4-C7-B8-O9 -6°; C7-B8-O9-H16 178°	5.78

**NC/N=C\C=C/Br**

conformer	shape	relative energy (kcal/mol)
1	H8-N1-C2-N3 -58°; N1-C2-N3-C4 -180°; N3-C4-C5-C6 180°	0.00
2	H8-N1-C2-N3 -169°; N1-C2-N3-C4 -74°; N3-C4-C5-C6 -173°	2.10
3	H8-N1-C2-N3 -170°; N1-C2-N3-C4 -163°; N3-C4-C5-C6 180°	2.45
4	H8-N1-C2-N3 -62°; N1-C2-N3-C4 137°; N3-C4-C5-C6 63°	2.81

**NC/N=C\C=C\Br**

conformer	shape	relative energy (kcal/mol)
1	H8-N1-C2-N3 -58°; N1-C2-N3-C4 -179°; N3-C4-C5-C6 180°	0.00
2	H8-N1-C2-N3 171°; N1-C2-N3-C4 73°; N3-C4-C5-C6 176°	2.08
3	H8-N1-C2-N3 171°; N1-C2-N3-C4 165°; N3-C4-C5-C6 179°	2.38
4	H8-N1-C2-N3 -73°; N1-C2-N3-C4 85°; N3-C4-C5-C6 -178°	4.01

**C=C/C=C(/OC(F)(F)F)C(=O)[N+](=O)[O-]**

conformer	shape	relative energy (kcal/mol)
1	C1-C2-C3-C4 180°; C3-C4-O5-C6 83°; C4-O5-C6-F7 174°; C3-C4-C10-O11 -14°; C4-C10-N12-O13 -73°	0.00
2	C1-C2-C3-C4 180°; C3-C4-O5-C6 90°; C4-O5-C6-F7 -68°; C3-C4-C10-O11 173°; C4-C10-N12-O13 96°	1.81
3	C1-C2-C3-C4 -47°; C3-C4-O5-C6 -75°; C4-O5-C6-F7 70°; C3-C4-C10-O11 153°; C4-C10-N12-O13 -46°	4.28

**C=C/C=C(\OC(F)(F)F)C(=O)[N+](=O)[O-]**

conformer	shape	relative energy (kcal/mol)
1	C1-C2-C3-C4 179°; C3-C4-O5-C6 -97°; C4-O5-C6-F7 68°; C3-C4-C10-O11 -173°; C4-C10-N12-O13 86°	0.00
2	C1-C2-C3-C4 -180°; C3-C4-O5-C6 95°; C4-O5-C6-F7 56°; C3-C4-C10-O11 -16°; C4-C10-N12-O13 122°	0.48
3	C1-C2-C3-C4 180°; C3-C4-O5-C6 -114°; C4-O5-C6-F7 125°; C3-C4-C10-O11 -178°; C4-C10-N12-O13 89°	1.24